A relaxed molecule: calculated positions (Å); atoms in the order of the SMILES, hydrogens last

## COC(=O)[C@@H]1O[C@H]1CC(C)=O

{"atoms": ["C", "O", "C", "O", "C", "O", "C", "C", "C", "C", "O", "H", "H", "H", "H", "H", "H", "H", "H", "H", "H"],
 "positions": [[3.833, -1.039, 1.199], [2.729, -0.344, 0.605], [1.528, -0.78, 1.0], [1.347, -1.668, 1.789], [0.442, -0.022, 0.302], [-0.74, 0.174, 1.086], [-0.799, -0.741, -0.004], [-1.69, -0.361, -1.16], [-1.718, 1.146, -1.357], [-2.865, 1.89, -0.738], [-0.83, 1.701, -1.966], [3.788, -2.096, 0.951], [4.722, -0.582, 0.782], [3.809, -0.924, 2.279], [0.745, 0.818, -0.306], [-0.839, -1.778, 0.311], [-2.695, -0.737, -0.962], [-1.315, -0.827, -2.069], [-3.804, 1.544, -1.17], [-2.753, 2.957, -0.9], [-2.893, 1.668, 0.329]]}